Computed conformers (gas phase, atoms numbered as in the SMILES, hydrogens last, ±0.1 kcal/mol)

**C1CC[C@H]2CCC[C@H]3CNCC[C@]23CC1**

conformer	shape	energy above the lowest (kcal/mol)
1	C3 on C4 equatorial; C9 on C8 equatorial; C12 on C13 equatorial; C14 on C13 axial; C7 on C8 equatorial; C14 on C13 axial; C4 on C13 equatorial	0.00
2	C3 on C4 equatorial; C9 on C8 equatorial; C12 on C13 equatorial; C14 on C13 axial; C7 on C8 equatorial; C14 on C13 axial; C4 on C13 equatorial	6.19
3	differs in other angles	7.65

**C1CC[C@H]2CCC[C@H]3CNCC[C@@]23CC1**

conformer	shape	energy above the lowest (kcal/mol)
1	differs in other angles	0.00
2	differs in other angles	0.78
3	differs in other angles	0.88
4	differs in other angles	0.98

**FC(F)(F)c1nccc(/C=N/C2CCCC2)n1**

conformer	shape	energy above the lowest (kcal/mol)
1	F1-C2-C5-N6 -111°; C8-C9-C10-N11 1°; C10-N11-C12-C13 -118°	0.00
2	F1-C2-C5-N6 -107°; C8-C9-C10-N11 1°; C10-N11-C12-C13 -123°	0.02
3	F1-C2-C5-N6 3°; C8-C9-C10-N11 -1°; C10-N11-C12-C13 129°	0.02
4	F1-C2-C5-N6 -127°; C8-C9-C10-N11 -1°; C10-N11-C12-C13 125°	0.04
5	F1-C2-C5-N6 -98°; C8-C9-C10-N11 3°; C10-N11-C12-C13 -108°	2.71

**FC(F)(F)c1nccc(/C=N\C2CCCC2)n1**

conformer	shape	energy above the lowest (kcal/mol)
1	F1-C2-C5-N6 168°; C8-C9-C10-N11 -158°; C10-N11-C12-C13 150°	0.00
2	F1-C2-C5-N6 164°; C8-C9-C10-N11 -157°; C10-N11-C12-C13 147°	0.16
3	F1-C2-C5-N6 132°; C8-C9-C10-N11 -42°; C10-N11-C12-C13 107°	0.29
4	F1-C2-C5-N6 90°; C8-C9-C10-N11 42°; C10-N11-C12-C13 140°	0.58
5	F1-C2-C5-N6 92°; C8-C9-C10-N11 44°; C10-N11-C12-C13 134°	0.79

**C#CCC1=CCC[C@H]1C(N)=O**

conformer	shape	energy above the lowest (kcal/mol)
1	C2-C3-C4-C5 140°; C7-C8-C9-N10 -161°; C8-C9-N10-H21 -176°	0.00
2	C2-C3-C4-C5 -3°; C7-C8-C9-N10 80°; C8-C9-N10-H21 180°	0.65
3	C2-C3-C4-C5 3°; C7-C8-C9-N10 -155°; C8-C9-N10-H21 18°	1.76
4	C2-C3-C4-C5 -124°; C7-C8-C9-N10 76°; C8-C9-N10-H21 173°	1.77
5	C2-C3-C4-C5 8°; C7-C8-C9-N10 -84°; C8-C9-N10-H21 9°	2.21

**c1cnnc(COc2ccc[nH]2)c1**

conformer	shape	energy above the lowest (kcal/mol)
1	N4-C5-C6-O7 -157°; C5-C6-O7-C8 72°; C6-O7-C8-C9 0°	0.00
2	N4-C5-C6-O7 159°; C5-C6-O7-C8 -74°; C6-O7-C8-C9 5°	0.01
3	N4-C5-C6-O7 -179°; C5-C6-O7-C8 -178°; C6-O7-C8-C9 -1°	0.55
4	N4-C5-C6-O7 -70°; C5-C6-O7-C8 103°; C6-O7-C8-C9 128°; hydrogen bond N12-H···N4 2.07 Å	0.64